Bond lengths and angles (calculated, isolated molecules, atoms numbered as in the SMILES, hydrogens last)

CN(C)CC[C@H](O)CC(N)=O

| bond | length (Å) |
| --- | --- |
| C1-N2 | 1.457 |
| N2-C3 | 1.455 |
| N2-C4 | 1.467 |
| C4-C5 | 1.523 |
| C5-C6 | 1.524 |
| C6-O7 | 1.425 |
| C6-C8 | 1.523 |
| C8-C9 | 1.518 |
| C9-N10 | 1.357 |
| C9=O11 | 1.218 |
| C1-H12 | 1.099 |
| C1-H13 | 1.087 |
| C1-H14 | 1.088 |
| C3-H15 | 1.088 |
| C3-H16 | 1.088 |
| C3-H17 | 1.099 |
| C4-H18 | 1.092 |
| C4-H19 | 1.100 |
| C5-H20 | 1.092 |
| C5-H21 | 1.092 |
| C6-H22 | 1.098 |
| O7-H23 | 0.977 |
| C8-H24 | 1.088 |
| C8-H25 | 1.091 |
| N10-H26 | 1.004 |
| N10-H27 | 1.007 |

| angle | value (degrees) |
| --- | --- |
| C1-N2-C3 | 109.7 |
| C1-N2-C4 | 111.1 |
| C3-N2-C4 | 110.1 |
| N2-C4-C5 | 113.1 |
| C4-C5-C6 | 112.6 |
| C5-C6-O7 | 111.6 |
| C5-C6-C8 | 112.4 |
| O7-C6-C8 | 108.4 |
| C6-C8-C9 | 114.7 |
| C8-C9-N10 | 114.8 |
| C8-C9-O11 | 122.3 |
| N10-C9-O11 | 123.0 |

CNN(COCN1CCCN1)c1[nH]nc2c(CO)c(C)ccc12

| bond | length (Å) |
| --- | --- |
| C1-N2 | 1.453 |
| N2-N3 | 1.419 |
| N3-C4 | 1.426 |
| C4-O5 | 1.432 |
| O5-C6 | 1.404 |
| C6-N7 | 1.460 |
| N7-C8 | 1.476 |
| C8-C9 | 1.534 |
| C9-C10 | 1.542 |
| C10-N11 | 1.481 |
| N3-C12 | 1.397 |
| C12:N13 | 1.343 |
| N13:N14 | 1.356 |
| N14:C15 | 1.346 |
| C15:C16 | 1.422 |
| C16-C17 | 1.505 |
| C17-O18 | 1.418 |
| C16:C19 | 1.376 |
| C19-C20 | 1.508 |
| C19:C21 | 1.432 |
| C21:C22 | 1.369 |
| C22:C23 | 1.413 |
| N11-N7 | 1.433 |
| C23:C12 | 1.398 |
| C23:C15 | 1.420 |
| C1-H24 | 1.095 |
| C1-H25 | 1.088 |
| C1-H26 | 1.087 |
| N2-H27 | 1.015 |
| C4-H28 | 1.090 |
| C4-H29 | 1.091 |
| C6-H30 | 1.091 |
| C6-H31 | 1.094 |
| C8-H32 | 1.090 |
| C8-H33 | 1.088 |
| C9-H34 | 1.088 |
| C9-H35 | 1.087 |
| C10-H36 | 1.088 |
| C10-H37 | 1.088 |
| N11-H38 | 1.012 |
| N13-H39 | 1.019 |
| C17-H40 | 1.087 |
| C17-H41 | 1.097 |
| O18-H42 | 0.966 |
| C20-H43 | 1.090 |
| C20-H44 | 1.090 |
| C20-H45 | 1.088 |
| C21-H46 | 1.082 |
| C22-H47 | 1.079 |

| angle | value (degrees) |
| --- | --- |
| C1-N2-N3 | 111.4 |
| N2-N3-C4 | 115.5 |
| N2-N3-C12 | 112.0 |
| C4-N3-C12 | 117.1 |
| N3-C4-O5 | 111.4 |
| C4-O5-C6 | 113.2 |
| O5-C6-N7 | 109.9 |
| C6-N7-C8 | 111.6 |
| C6-N7-N11 | 109.0 |
| C8-N7-N11 | 105.9 |
| N7-C8-C9 | 105.4 |
| C8-C9-C10 | 103.3 |
| C9-C10-N11 | 106.7 |
| C10-N11-N7 | 107.0 |

CS(=O)(=O)[C@H]1CN(N)CCO1

| bond | length (Å) |
| --- | --- |
| C1-S2 | 1.762 |
| S2=O3 | 1.432 |
| S2=O4 | 1.435 |
| S2-C5 | 1.798 |
| C5-C6 | 1.519 |
| C6-N7 | 1.458 |
| N7-N8 | 1.424 |
| N7-C9 | 1.455 |
| C9-C10 | 1.512 |
| C10-O11 | 1.427 |
| O11-C5 | 1.402 |
| C1-H12 | 1.085 |
| C1-H13 | 1.086 |
| C1-H14 | 1.088 |
| C5-H15 | 1.096 |
| C6-H16 | 1.089 |
| C6-H17 | 1.100 |
| N8-H18 | 1.021 |
| N8-H19 | 1.012 |
| C9-H20 | 1.088 |
| C9-H21 | 1.100 |
| C10-H22 | 1.087 |
| C10-H23 | 1.094 |

| angle | value (degrees) |
| --- | --- |
| C1-S2-O3 | 108.4 |
| C1-S2-O4 | 109.1 |
| C1-S2-C5 | 102.9 |
| O3-S2-O4 | 120.1 |
| O3-S2-C5 | 108.9 |
| O4-S2-C5 | 106.0 |
| S2-C5-C6 | 108.9 |
| S2-C5-O11 | 107.4 |
| C6-C5-O11 | 112.3 |
| C5-C6-N7 | 108.3 |
| C6-N7-N8 | 111.7 |
| C6-N7-C9 | 109.5 |
| N8-N7-C9 | 108.2 |
| N7-C9-C10 | 109.0 |

CC(=O)OC=C=CC(N)=O

| bond | length (Å) |
| --- | --- |
| C1-C2 | 1.496 |
| C2=O3 | 1.201 |
| C2-O4 | 1.358 |
| O4-C5 | 1.396 |
| C5=C6 | 1.305 |
| C6=C7 | 1.308 |
| C7-C8 | 1.500 |
| C8-N9 | 1.352 |
| C8=O10 | 1.217 |
| C1-H11 | 1.089 |
| C1-H12 | 1.084 |
| C1-H13 | 1.087 |
| C5-H14 | 1.079 |
| C7-H15 | 1.082 |
| N9-H16 | 1.003 |
| N9-H17 | 1.009 |

| angle | value (degrees) |
| --- | --- |
| C1-C2-O3 | 125.7 |
| C1-C2-O4 | 110.1 |
| O3-C2-O4 | 124.2 |
| C2-O4-C5 | 118.1 |
| O4-C5-C6 | 123.5 |
| C5-C6-C7 | 176.0 |
| C6-C7-C8 | 123.5 |
| C7-C8-N9 | 115.5 |
| C7-C8-O10 | 120.1 |
| N9-C8-O10 | 124.4 |